**Tautomers (calculated, gas phase, 298.15 K, ±0.5 kcal/mol)**

tautomer A: tautomer B | ΔH (A to B) (kcal/mol) | ΔG (A to B) (kcal/mol)
- C=C(O)N=CC(F)(F)F: CC(=O)N=CC(F)(F)F | -13.0 | -14.0
- [N-]=[N+]=NC(O)=CB(O)O: [N-]=[N+]=NC(=O)CB(O)O | -10.3 | -10.6
- C=C(O)NC1=C(O)OC(Br)C1: CC(=O)NC1CC(Br)OC1=O | -49.1 | -50.4
- CC(O)=NC1=C(O)OC(Br)C1: CC(=O)NC1CC(Br)OC1=O | -33.9 | -34.6
- CC(=O)NC1=C(O)OC(Br)C1: CC(=O)NC1CC(Br)OC1=O | -18.5 | -19.3
- C=C(O)NC1CC(Br)OC1=O: CC(=O)NC1CC(Br)OC1=O | -25.4 | -26.3